# Enthalpies of homolysis of N#CC1CCN([N+](=O)[O-])C1 (computed, isolated molecules, 298.15 K, machine-learned potential, ±0.5 kcal/mol)

| bond | radicals formed | enthalpy of homolysis (kcal/mol) |
| --- | --- | --- |
| C-C | [C]#N + O=[N+]([O-])N1C[CH]CC1 | 116.0 |
| C-H | N#CC1[CH]CN([N+](=O)[O-])C1 + hydrogen atom, [H] | 99.9 |
| C-H | N#CC1[CH]N([N+](=O)[O-])CC1 + hydrogen atom, [H] | 93.3 |
| C-H | N#CC1C[CH]N([N+](=O)[O-])C1 + hydrogen atom, [H] | 92.9 |
| C-H | N#C[C]1CCN([N+](=O)[O-])C1 + hydrogen atom, [H] | 90.1 |
| N-N | N#CC1CC[N]C1 + O=[N+][O-] | 44.4 |